Calculated proton affinities (gas phase, 298.15 K, ±2 kJ/mol):

**O=C1CC(CO)CN1Cc1ccccc1**

| ion formed | atom | proton affinity (kJ/mol) |
| --- | --- | --- |
| OCC1CC(=[OH+])N(Cc2ccccc2)C1 | O | 941.2 |
| O=C1CC(C[OH2+])CN1Cc1ccccc1 | O | 829.1 |

**O=C1CC(CO)CN1Cl**

| ion formed | atom | proton affinity (kJ/mol) |
| --- | --- | --- |
| OCC1CC(=[OH+])N(Cl)C1 | O | 893.6 |
| O=C1CC(C[OH2+])CN1Cl | O | 763.7 |